**Bonds broken and formed (calculated, isolated molecules, 298.15 K, bond dissociation enthalpies in kcal/mol, ±0.5 kcal/mol)**

CC(C)CC(O)=C=O + methane (C) -> ethane (CC) + CCCC(O)=C=O
Broken: C-C in CC(C)CC(O)=C=O 89.3, C-H in methane (C) 104.7
Formed: C-C in ethane (CC) 90.0, C-H in CCCC(O)=C=O 99.2
ΔH = 194.0 - 189.2 = 4.8 kcal/mol

CP(C)n1ccnn1 + hydrogen chloride (Cl) -> CP(C)n1nncc1Cl + hydrogen ([H][H])
Broken: C-H in CP(C)n1ccnn1 121.1, Cl-H in hydrogen chloride (Cl) 103.0
Formed: C-Cl in CP(C)n1nncc1Cl 100.1, H-H in hydrogen ([H][H]) 104.1
ΔH = 224.1 - 204.2 = 19.9 kcal/mol